Bonds broken and formed, calculated (gas phase, 298.15 K, bond dissociation enthalpies in kcal/mol, from a machine-learned potential, ±0.5 kcal/mol)

Oc1cccc(Br)n1 + O -> OO + Brc1ccccn1
Broken: O-C in Oc1cccc(Br)n1 115.7, O-H in O 118.6
Formed: O-O in OO 50.1, C-H in Brc1ccccn1 108.4
ΔH = 234.3 - 158.5 = 75.8 kcal/mol